Bond lengths and angles, computed (isolated molecules, atoms numbered as in the SMILES, hydrogens last):

**CC[C@@H]1CCC[C@H](C(=O)Oc2[nH]cnc2C(C)(C)C)C1**

{"bond": "C1-C2", "length_angstrom": 1.523}
{"bond": "C2-C3", "length_angstrom": 1.526}
{"bond": "C3-C4", "length_angstrom": 1.527}
{"bond": "C4-C5", "length_angstrom": 1.524}
{"bond": "C5-C6", "length_angstrom": 1.524}
{"bond": "C6-C7", "length_angstrom": 1.522}
{"bond": "C7-C8", "length_angstrom": 1.504}
{"bond": "C8=O9", "length_angstrom": 1.206}
{"bond": "C8-O10", "length_angstrom": 1.353}
{"bond": "O10-C11", "length_angstrom": 1.372}
{"bond": "C11:N12", "length_angstrom": 1.371}
{"bond": "N12:C13", "length_angstrom": 1.358}
{"bond": "C13:N14", "length_angstrom": 1.309}
{"bond": "N14:C15", "length_angstrom": 1.383}
{"bond": "C15-C16", "length_angstrom": 1.506}
{"bond": "C16-C17", "length_angstrom": 1.531}
{"bond": "C16-C18", "length_angstrom": 1.527}
{"bond": "C16-C19", "length_angstrom": 1.531}
{"bond": "C7-C20", "length_angstrom": 1.537}
{"bond": "C20-C3", "length_angstrom": 1.527}
{"bond": "C15:C11", "length_angstrom": 1.369}

{"angle": "C1-C2-C3", "value_degrees": 114.3}
{"angle": "C2-C3-C4", "value_degrees": 110.9}
{"angle": "C2-C3-C20", "value_degrees": 111.9}
{"angle": "C4-C3-C20", "value_degrees": 110.0}
{"angle": "C3-C4-C5", "value_degrees": 112.0}
{"angle": "C4-C5-C6", "value_degrees": 111.1}
{"angle": "C5-C6-C7", "value_degrees": 110.2}
{"angle": "C6-C7-C8", "value_degrees": 111.6}
{"angle": "C6-C7-C20", "value_degrees": 111.2}
{"angle": "C8-C7-C20", "value_degrees": 108.7}
{"angle": "C7-C8-O9", "value_degrees": 125.8}
{"angle": "C7-C8-O10", "value_degrees": 109.8}
{"angle": "O9-C8-O10", "value_degrees": 124.3}
{"angle": "C8-O10-C11", "value_degrees": 122.3}

**CC[C@@H]1CCC[C@@H](C(F)(F)C(=O)O)[C@@H]1C#N**

{"bond": "C1-C2", "length_angstrom": 1.523}
{"bond": "C2-C3", "length_angstrom": 1.530}
{"bond": "C3-C4", "length_angstrom": 1.529}
{"bond": "C4-C5", "length_angstrom": 1.523}
{"bond": "C5-C6", "length_angstrom": 1.524}
{"bond": "C6-C7", "length_angstrom": 1.530}
{"bond": "C7-C8", "length_angstrom": 1.522}
{"bond": "C8-F9", "length_angstrom": 1.362}
{"bond": "C8-F10", "length_angstrom": 1.353}
{"bond": "C8-C11", "length_angstrom": 1.538}
{"bond": "C11=O12", "length_angstrom": 1.199}
{"bond": "C11-O13", "length_angstrom": 1.329}
{"bond": "C7-C14", "length_angstrom": 1.542}
{"bond": "C14-C15", "length_angstrom": 1.467}
{"bond": "C15#N16", "length_angstrom": 1.157}
{"bond": "C14-C3", "length_angstrom": 1.546}

{"angle": "C1-C2-C3", "value_degrees": 112.9}
{"angle": "C2-C3-C4", "value_degrees": 113.8}
{"angle": "C2-C3-C14", "value_degrees": 112.4}
{"angle": "C4-C3-C14", "value_degrees": 108.2}
{"angle": "C3-C4-C5", "value_degrees": 112.0}
{"angle": "C4-C5-C6", "value_degrees": 111.1}
{"angle": "C5-C6-C7", "value_degrees": 111.4}
{"angle": "C6-C7-C8", "value_degrees": 110.5}
{"angle": "C6-C7-C14", "value_degrees": 109.1}
{"angle": "C8-C7-C14", "value_degrees": 111.8}
{"angle": "C7-C8-F9", "value_degrees": 109.7}
{"angle": "C7-C8-F10", "value_degrees": 110.6}
{"angle": "C7-C8-C11", "value_degrees": 113.5}
{"angle": "F9-C8-F10", "value_degrees": 106.6}

**CC[C@@H]1CCC[C@@H](C(F)(F)C(=O)O)[C@H]1C#N**

{"bond": "C1-C2", "length_angstrom": 1.523}
{"bond": "C2-C3", "length_angstrom": 1.530}
{"bond": "C3-C4", "length_angstrom": 1.532}
{"bond": "C4-C5", "length_angstrom": 1.526}
{"bond": "C5-C6", "length_angstrom": 1.527}
{"bond": "C6-C7", "length_angstrom": 1.526}
{"bond": "C7-C8", "length_angstrom": 1.522}
{"bond": "C8-F9", "length_angstrom": 1.356}
{"bond": "C8-F10", "length_angstrom": 1.357}
{"bond": "C8-C11", "length_angstrom": 1.536}
{"bond": "C11=O12", "length_angstrom": 1.198}
{"bond": "C11-O13", "length_angstrom": 1.332}
{"bond": "C7-C14", "length_angstrom": 1.540}
{"bond": "C14-C15", "length_angstrom": 1.469}
{"bond": "C15#N16", "length_angstrom": 1.157}
{"bond": "C14-C3", "length_angstrom": 1.548}

{"angle": "C1-C2-C3", "value_degrees": 112.9}
{"angle": "C2-C3-C4", "value_degrees": 114.0}
{"angle": "C2-C3-C14", "value_degrees": 110.8}
{"angle": "C4-C3-C14", "value_degrees": 109.6}
{"angle": "C3-C4-C5", "value_degrees": 112.6}
{"angle": "C4-C5-C6", "value_degrees": 111.4}
{"angle": "C5-C6-C7", "value_degrees": 109.8}
{"angle": "C6-C7-C8", "value_degrees": 113.8}
{"angle": "C6-C7-C14", "value_degrees": 111.1}
{"angle": "C8-C7-C14", "value_degrees": 113.5}
{"angle": "C7-C8-F9", "value_degrees": 108.4}
{"angle": "C7-C8-F10", "value_degrees": 109.0}
{"angle": "C7-C8-C11", "value_degrees": 115.7}
{"angle": "F9-C8-F10", "value_degrees": 106.7}

**CC[C@@H]1CCC[C@H](C(F)(F)C(=O)O)[C@H]1C#N**

{"bond": "C1-C2", "length_angstrom": 1.523}
{"bond": "C2-C3", "length_angstrom": 1.528}
{"bond": "C3-C4", "length_angstrom": 1.524}
{"bond": "C4-C5", "length_angstrom": 1.520}
{"bond": "C5-C6", "length_angstrom": 1.519}
{"bond": "C6-C7", "length_angstrom": 1.529}
{"bond": "C7-C8", "length_angstrom": 1.525}
{"bond": "C8-F9", "length_angstrom": 1.349}
{"bond": "C8-F10", "length_angstrom": 1.363}
{"bond": "C8-C11", "length_angstrom": 1.537}
{"bond": "C11=O12", "length_angstrom": 1.194}
{"bond": "C11-O13", "length_angstrom": 1.337}
{"bond": "C7-C14", "length_angstrom": 1.543}
{"bond": "C14-C15", "length_angstrom": 1.468}
{"bond": "C15#N16", "length_angstrom": 1.157}
{"bond": "C14-C3", "length_angstrom": 1.546}

{"angle": "C1-C2-C3", "value_degrees": 113.6}
{"angle": "C2-C3-C4", "value_degrees": 112.1}
{"angle": "C2-C3-C14", "value_degrees": 110.3}
{"angle": "C4-C3-C14", "value_degrees": 110.3}
{"angle": "C3-C4-C5", "value_degrees": 111.9}
{"angle": "C4-C5-C6", "value_degrees": 110.6}
{"angle": "C5-C6-C7", "value_degrees": 111.3}
{"angle": "C6-C7-C8", "value_degrees": 108.9}
{"angle": "C6-C7-C14", "value_degrees": 110.6}
{"angle": "C8-C7-C14", "value_degrees": 112.1}
{"angle": "C7-C8-F9", "value_degrees": 109.9}
{"angle": "C7-C8-F10", "value_degrees": 109.0}
{"angle": "C7-C8-C11", "value_degrees": 116.7}
{"angle": "F9-C8-F10", "value_degrees": 107.0}